Reaction enthalpies from bond strengths, computed (isolated molecules, 298.15 K, bond dissociation enthalpies in kJ/mol, from a machine-learned potential, ±2 kJ/mol)

CP(C)C(c1ccccc1)S(C)(=O)=O + water, O -> CS(=O)(=O)C(O)c1ccccc1 + CPC
Broken: C-P in CP(C)C(c1ccccc1)S(C)(=O)=O 270, O-H in water, O 496
Formed: C-O in CS(=O)(=O)C(O)c1ccccc1 367, P-H in CPC 335
ΔH = 766 - 702 = 64 kJ/mol

NCC1CCCC(F)C1 + chloromethane, CCl -> CCC1CCCC(F)C1 + NCl
Broken: C-N in NCC1CCCC(F)C1 358, C-Cl in chloromethane, CCl 350
Formed: C-C in CCC1CCCC(F)C1 374, N-Cl in NCl 256
ΔH = 708 - 630 = 78 kJ/mol